Proton affinities of C#CCC(CN)CP(C)C (calculated, isolated molecules, 298.15 K, machine-learned potential, ±0.5 kcal/mol):

ion formed	atom	proton affinity (kcal/mol)
C#CCC(CN)C[PH+](C)C	P	238.1
C#CCC(C[NH3+])CP(C)C	N	231.4